Proton affinities (computed, gas phase, 298.15 K, from a machine-learned potential, ±1.7 kJ/mol):

O=CCOO:

| ion formed | atom | proton affinity (kJ/mol) |
| --- | --- | --- |
| OOCC=[OH+] | O | 777.8 |
| O=CC[OH+]O | O | 706.1 |

OCCCOO:

| ion formed | atom | proton affinity (kJ/mol) |
| --- | --- | --- |
| OOCCC[OH2+] | O | 838.1 |